Computed proton affinities (gas phase, 298.15 K, ±2 kJ/mol):

CCSc1nonc1O

ion formed: atom; proton affinity (kJ/mol)
CCSc1[nH+]onc1O: N; 827.1
CCSc1no[nH+]c1O: N; 817.4
CC[SH+]c1nonc1O: S; 770.0
CCSc1nonc1[OH2+]: O; 649.4

COC(=O)C(N)C1CC1

COC(=[OH+])C(N)C1CC1: O; 889.1

CN(C=CC(F)(F)F)CCCl

C[NH+](C=CC(F)(F)F)CCCl: N; 876.6

COCCC([SiH3])(OC)OC

COCCC([SiH3])(OC)[OH+]C: O; 901.0
COC([SiH3])(CC[OH+]C)OC: O; 895.6

CN(CCO)C(=O)CC(C)(C)C

CN(CCO)C(=[OH+])CC(C)(C)C: O; 947.1

N#CCOCC=O

[NH+]#CCOCC=O: N; 795.5
N#CCOCC=[OH+]: O; 770.8
N#CC[OH+]CC=O: O; 751.4

C1CCC2OCNC2C1

C1CCC2OC[NH2+]C2C1: N; 933.8

CC(=O)Oc1nc(CN)co1

CC(=O)Oc1[nH+]c(CN)co1: N; 940.2
CC(=O)Oc1nc(C[NH3+])co1: N; 929.6

CC(C)N1CCC(C(=O)O)CC1=O

CC(C)N1CCC(C(=O)O)CC1=[OH+]: O; 935.6

C=CC1CC(c2ccccc2)CO1

C=CC1CC(c2ccccc2)C[OH+]1: O; 849.6

CCCOC(=S)CC(C)C

CCCOC(=[SH+])CC(C)C: S; 878.0
CCC[OH+]C(=S)CC(C)C: O; 768.1